# Computed bonds broken and formed (isolated molecules, 298.15 K, bond dissociation enthalpies in kJ/mol, ±2 kJ/mol)

CCCC(=O)N=C[Si](C)(C)C + OO (hydrogen peroxide) -> C[Si](C)(C)C=NO + CCCC(=O)O: ΔH -201.9 kJ/mol
  broken: N-C in CCCC(=O)N=C[Si](C)(C)C 289.1, O-O in OO (hydrogen peroxide) 209.5
  formed: N-O in C[Si](C)(C)C=NO 242.8, C-O in CCCC(=O)O 457.7